Computed reaction enthalpies from bond strengths (gas phase, 298.15 K, bond dissociation enthalpies in kcal/mol, from a machine-learned potential, ±0.5 kcal/mol)

Nc1ccccc1C=O + water (O) -> Nc1ccccc1C(=O)O + hydrogen ([H][H])
Broken: C-H in Nc1ccccc1C=O 91.7, O-H in water (O) 118.6
Formed: C-O in Nc1ccccc1C(=O)O 109.0, H-H in hydrogen ([H][H]) 104.1
ΔH = 210.3 - 213.1 = -2.8 kcal/mol

Nc1ccccc1N + chloromethane (CCl) -> Cc1ccccc1N + NCl
Broken: C-N in Nc1ccccc1N 104.9, C-Cl in chloromethane (CCl) 83.6
Formed: C-C in Cc1ccccc1N 104.1, N-Cl in NCl 61.3
ΔH = 188.5 - 165.4 = 23.1 kcal/mol